Computed forces (±0.009 eV/Å), one bond to hydrogen stretched or pressed. Atoms in the order of the SMILES, hydrogens last

| molecule | bond | relaxed length (Å) | length (Å) | force on H, away from its neighbour (eV/Å) | energy above the relaxed shape (eV) |
| --- | --- | --- | --- | --- | --- |
| O=[N+]([O-])[C@H]1CC[C@@H]1CCl | C5–H11 | 1.088 | 1.196 | -2.664 | 0.160 |
| CN(C)[C@H]1CC[C@@H]1c1ccc(Cl)cc1 | C10–H28 | 1.079 | 1.188 | -2.814 | 0.168 |
| C#CCCC(=O)N(C)COC | C3–H13 | 1.089 | 0.958 | 6.391 | 0.366 |
| COC(=O)C=C=CC1CCC1 | C1–H12 | 1.086 | 1.195 | -2.676 | 0.161 |